Calculated bonds broken and formed (gas phase, 298.15 K, bond dissociation enthalpies in kcal/mol, ±0.6 kcal/mol)

O=C(CCc1ccccc1)SCCO + hydrogen peroxide (OO) → OCO + O=C(CCc1ccccc1)SCO; broken C-C in O=C(CCc1ccccc1)SCCO 84.2, O-O in hydrogen peroxide (OO) 50.1; formed C-O in OCO 98.7, C-O in O=C(CCc1ccccc1)SCO 90.2; ΔH 134.3 - 188.9 = -54.6 kcal/mol

O=[N+]([O-])CCCF + bromine (BrBr) → O=[N+]([O-])CCC(F)Br + hydrogen bromide (Br); broken C-H in O=[N+]([O-])CCCF 100.6, Br-Br in bromine (BrBr) 46.0; formed C-Br in O=[N+]([O-])CCC(F)Br 69.8, H-Br in hydrogen bromide (Br) 87.2; ΔH 146.6 - 157.0 = -10.4 kcal/mol